Conformers, computed (gas phase, atoms numbered as in the SMILES, hydrogens last, machine-learned potential, ±0.1 kcal/mol):

CC(C)c1ncccc1C=O

conformer: shape | relative energy (kcal/mol)
1: C1-C2-C4-N5 53°; C8-C9-C10-O11 -2° | 0.00
2: C1-C2-C4-N5 115°; C8-C9-C10-O11 0° | 2.13
3: C1-C2-C4-N5 115°; C8-C9-C10-O11 180° | 2.98

CC(C)c1ncccc1N

1: C1-C2-C4-N5 -96°; C8-C9-N10-H21 151° | 0.00
2: C1-C2-C4-N5 119°; C8-C9-N10-H21 152° | 2.24

CCc1cccnc1-c1ccccc1

1: C1-C2-C3-C4 -104°; N7-C8-C9-C10 -126° | 0.00
2: C1-C2-C3-C4 24°; N7-C8-C9-C10 133° | 0.57